Isomers, computed (isolated molecules, 298.15 K):

C9H9FO2 (±0.01 eV):

isomer	ΔH relative to the lowest isomer listed (eV)
O/C=C/[C@@H](O)c1ccc(F)cc1	0.099
O/C=C\[C@@H](O)c1ccc(F)cc1	0.000

C3H6N6O4S (±0.03 eV):

isomer	ΔH relative to the lowest isomer listed (eV)
O=S(=O)(N[C@@H](O)/C=N/O)c1nn[nH]n1	2.624
N[C@@H](c1nnn(C(=O)O)n1)S(N)(=O)=O	0.000

C9H13ClN2O (±0.01 eV):

isomer	ΔH relative to the lowest isomer listed (eV)
C#C[C@@]1(Cl)CCC[C@@H](/C=N\O)[C@H]1N	0.085
C#C[C@@]1(Cl)CCC[C@H](/C=N/O)[C@@H]1N	0.051
C#C[C@@]1(Cl)CCC[C@@H](/C=N/O)[C@H]1N	0.050
C#C[C@@]1(Cl)CCC[C@@H](/C=N\O)[C@@H]1N	0.000

C3H8O2S (±0.013 eV):

isomer	ΔH relative to the lowest isomer listed (eV)
OC[C@@H](O)CS	0.236
CSCC(O)O	0.000

C8H12O3 (±0.009 eV):

isomer	ΔH relative to the lowest isomer listed (eV)
C#CCC[C@@](O)(OC)[C@@H]1CO1	0.069
C#CCC[C@@](O)(OC)[C@H]1CO1	0.000

C7H11NO2S (±0.009 eV):

isomer	ΔH relative to the lowest isomer listed (eV)
C[S@@](=O)C[C@@H](CC#N)CC=O	0.020
C[S@@](=O)C[C@H](CC#N)CC=O	0.000